Bonds broken and formed, calculated (isolated molecules, 298.15 K, bond dissociation enthalpies in kcal/mol, from a machine-learned potential, ±0.5 kcal/mol):

C=CC=CC(=O)CN + hydrogen sulfide, S → C=CC=CS + NCC=O
Broken: C-C in C=CC=CC(=O)CN 97.2, S-H in hydrogen sulfide, S 90.9
Formed: C-S in C=CC=CS 87.6, C-H in NCC=O 88.9
ΔH = 188.1 - 176.5 = 11.6 kcal/mol